## Electron affinities of radicals (computed, isolated molecules, 298.15 K, ±0.4 kcal/mol)

radical           anion              electron affinity (kcal/mol)
CC1C2[C](C=O)C12  CC1C2[C-](C=O)C12  31.1